# Computed electron affinities of radicals (gas phase, 298.15 K, ±1.9 kJ/mol)

| radical | anion | electron affinity (kJ/mol) |
| --- | --- | --- |
| CNC(=O)[CH]C(N)=O | CNC(=O)[CH-]C(N)=O | 238.1 |
| C[N]C(=O)CC(N)=O | C[N-]C(=O)CC(N)=O | 311.6 |
| CNC(=O)CC([NH])=O | CNC(=O)CC([NH-])=O | 334.4 |